Calculated enthalpies of isomers (isolated molecules, 298.15 K)

**C12H22N6O4 (±0.3 kcal/mol)**

{"isomer": "CN(C)CN(C)[C@](N)(O)[C@@H]1COCC[C@H]1C(=O)c1nnon1", "relative_enthalpy_kcal_per_mol": 0.0}
{"isomer": "CN(C)CN(C)[C@](N)(O)[C@H]1COCC[C@H]1C(=O)c1nnon1", "relative_enthalpy_kcal_per_mol": 0.5}
{"isomer": "CN(C)CN(C)[C@](N)(O)[C@H]1COCC[C@@H]1C(=O)c1nnon1", "relative_enthalpy_kcal_per_mol": 2.3}
{"isomer": "CN(C)CN(C)[C@](N)(O)[C@@H]1COCC[C@@H]1C(=O)c1nnon1", "relative_enthalpy_kcal_per_mol": 3.1}

**C7H9BrO3 (±0.5 kcal/mol)**

{"isomer": "C=C(CO/C=C\\Br)CC(=O)O", "relative_enthalpy_kcal_per_mol": 0.0}
{"isomer": "C=C(Br)CO/C=C\\OC(C)=O", "relative_enthalpy_kcal_per_mol": 9.8}
{"isomer": "C=C(CO/C=C\\Br)C(=O)OC", "relative_enthalpy_kcal_per_mol": 10.7}
{"isomer": "C=C[C@H](Br)OC(=O)C[C@@H]1CO1", "relative_enthalpy_kcal_per_mol": 14.5}

**C12H14O3 (±0.2 kcal/mol)**

{"isomer": "C=C[C@H](O/C=C\\CO)Oc1ccccc1", "relative_enthalpy_kcal_per_mol": 0.0}
{"isomer": "C=C[C@H](O/C=C/CO)Oc1ccccc1", "relative_enthalpy_kcal_per_mol": 0.5}

**C13H11ClN2O (±0.3 kcal/mol)**

{"isomer": "O/N=C(\\Cc1ccc(Cl)cc1)c1ccncc1", "relative_enthalpy_kcal_per_mol": 0.0}
{"isomer": "O/N=C(/Cc1ccc(Cl)cc1)c1ccncc1", "relative_enthalpy_kcal_per_mol": 2.1}

**C14H12N4OS (±0.3 kcal/mol)**

{"isomer": "O/N=C\\Nc1cccc(Cc2cc3sncc3cn2)c1", "relative_enthalpy_kcal_per_mol": 0.0}
{"isomer": "O/N=C/Nc1cccc(Cc2cc3sncc3cn2)c1", "relative_enthalpy_kcal_per_mol": 4.2}

**C18H26ClNO2 (±0.3 kcal/mol)**

{"isomer": "C#C[C@H]1CCC[C@H](C(=O)O[C@H]2CCN[C@H]3CCC[C@H]32)[C@@H](Cl)C1", "relative_enthalpy_kcal_per_mol": 0.0}
{"isomer": "C#C[C@H]1CCC[C@H](C(=O)O[C@H]2CCN[C@H]3CCC[C@H]32)[C@H](Cl)C1", "relative_enthalpy_kcal_per_mol": 1.4}
{"isomer": "C#C[C@H]1CCC[C@H](C(=O)O[C@@H]2CCN[C@H]3CCC[C@@H]23)[C@@H](Cl)C1", "relative_enthalpy_kcal_per_mol": 1.4}
{"isomer": "C#C[C@H]1CCC[C@H](C(=O)O[C@@H]2CCN[C@H]3CCC[C@H]23)[C@@H](Cl)C1", "relative_enthalpy_kcal_per_mol": 4.8}

**C12H17ClN3PS (±0.3 kcal/mol)**

{"isomer": "CP(C)[C@]1(/N=N/c2ccccn2)CC[C@@H](Cl)SC1", "relative_enthalpy_kcal_per_mol": 0.0}
{"isomer": "CP(C)[C@]1(/N=N/c2ccccn2)CC[C@H](Cl)SC1", "relative_enthalpy_kcal_per_mol": 2.0}

**C8H9NO3 (±0.5 kcal/mol)**

{"isomer": "C=CO[C@H](/C=C/C#N)CC(=O)O", "relative_enthalpy_kcal_per_mol": 0.0}
{"isomer": "C=CO[C@H](/C=C/C(=O)O)CC#N", "relative_enthalpy_kcal_per_mol": 0.5}
{"isomer": "C=CO[C@H](C#N)/C=C\\OC(C)=O", "relative_enthalpy_kcal_per_mol": 14.0}
{"isomer": "C=CO[C@H](/C=C/C#N)C(=O)OC", "relative_enthalpy_kcal_per_mol": 14.1}
{"isomer": "C=CO[C@H](C#CC)/C=C/[N+](=O)[O-]", "relative_enthalpy_kcal_per_mol": 110.7}